## Heats of reaction, calculated (gas phase, 298.15 K, ±3 kJ/mol)

| reaction | type | heat of reaction (kJ/mol) | ΔG (kJ/mol) |
| --- | --- | --- | --- |
| CC(CCl)Oc1nnno1 + Cl → CC(C)Oc1nnno1 + ClCl | reverse of the chlorination of a saturated carbon | 108.0 | 105.0 |